Skateboard cut from lithium fluoride, Li29F29, computed

Root-mean-square spreads of the atoms along three axes (Å): as cut 3.0 × 2.9 × 1.4, relaxed 3.9 × 2.6 × 1.5

Energy released: 12.2 eV, ±2%

As cut (Å):
Li -3.95 -5.87 -1.96
F -3.96 -3.90 -1.98
Li -3.92 -3.90 0.01
Li -3.95 -1.97 -1.93
F -3.90 -1.98 0.01
Li -3.92 -1.96 1.96
F -3.94 -0.03 -1.97
Li -3.92 -0.00 -0.04
F -3.92 0.03 1.97
Li -3.91 1.97 -1.98
F -3.91 1.98 -0.02
F -3.90 3.90 -1.94
Li -3.88 3.93 0.00
F -1.94 -5.88 -1.94
Li -2.00 -5.88 -0.01
Li -1.97 -3.92 -1.95
F -1.96 -3.93 0.02
F -1.96 -1.95 -1.98
Li -1.96 -1.96 0.03
F -1.95 -1.95 1.96
F -1.95 -0.05 -0.01
Li -1.98 -0.03 1.96
F -1.96 1.97 -1.97
Li -2.01 1.92 -0.01
Li -1.95 3.92 -1.97
F -1.94 3.92 -0.02
F 0.01 -1.93 -0.01
Li 0.02 -1.95 1.97
Li -0.00 -0.00 0.01
F 0.03 0.03 1.96
F 1.94 -5.89 -2.00
Li 1.93 -5.89 0.02
Li 1.98 -3.92 -1.95
F 1.95 -3.90 -0.01
F 1.95 -1.97 -1.97
Li 1.96 -1.96 -0.01
F 1.97 -1.95 1.99
Li 1.99 0.02 -1.98
F 1.98 0.01 0.01
Li 1.98 0.01 2.00
F 1.96 1.98 -1.94
Li 1.96 2.00 -0.02
Li 1.93 3.92 -1.95
F 1.97 3.93 -0.01
Li 3.93 -5.86 -1.98
F 3.91 -5.87 -0.00
F 3.90 -3.93 -1.93
Li 3.94 -3.92 0.01
Li 3.93 -1.93 -1.96
F 3.93 -1.96 0.01
Li 3.93 -2.00 2.00
F 3.93 -0.02 -1.98
Li 3.94 0.02 -0.01
F 3.91 -0.01 1.95
Li 3.89 1.97 -2.00
F 3.90 1.98 0.02
F 3.93 3.89 -1.96
Li 3.92 3.91 -0.00

Relaxed (Å):
Li (-4.12, -2.23, -2.21); F (-5.52, -3.03, -1.16); Li (-4.06, -3.88, -0.10); Li (-5.81, -2.13, 0.36); F (-4.57, -2.96, 1.37); Li (-3.36, -1.94, 2.13); F (-6.00, -0.38, 0.31); Li (-4.72, 0.59, 1.13); F (-3.49, -0.14, 2.14); Li (-5.58, 0.46, -1.23); F (-4.25, 1.60, -0.28); F (-5.78, 1.74, -2.53); Li (-4.46, 2.65, -1.73); F (-4.07, -3.67, -3.36); Li (-5.24, -4.45, -2.25); Li (-2.88, -4.41, -2.25); F (-4.04, -5.33, -1.23); F (-2.69, -2.98, -1.12); Li (-1.47, -1.99, -0.27); F (-1.64, -2.04, 1.62); F (-1.65, -0.07, -0.39); Li (-1.80, -0.08, 1.51); F (-4.21, -0.44, -2.24); Li (-2.92, 0.73, -1.37); Li (-4.40, 0.96, -3.38); F (-3.10, 1.99, -2.71); F (0.37, -1.88, -0.20); Li (0.17, -1.75, 1.71); Li (0.19, -0.00, -0.15); F (-0.00, 0.13, 1.76); F (4.19, -4.99, -2.29); Li (3.69, -5.57, -0.66); Li (3.81, -3.30, -1.68); F (3.03, -4.02, -0.03); F (3.25, -1.63, -1.16); Li (2.12, -2.43, 0.12); F (1.99, -1.72, 1.88); Li (3.17, 0.13, -1.23); F (1.84, 0.85, -0.09); Li (1.82, 0.24, 1.75); F (3.35, 1.65, -2.21); Li (2.43, 2.50, -0.70); Li (3.52, 3.35, -2.80); F (2.54, 4.14, -1.51); Li (5.78, -4.77, -1.45); F (5.30, -5.49, 0.13); F (5.57, -3.04, -1.03); Li (4.84, -3.79, 0.68); Li (5.03, -1.46, -0.26); F (4.87, -2.16, 1.44); Li (3.67, -1.33, 2.39); F (4.95, 0.39, -0.37); Li (4.40, 1.29, 1.14); F (3.50, 0.46, 2.38); Li (4.96, 2.00, -1.29); F (4.06, 2.83, 0.28); F (5.14, 3.65, -2.06); Li (4.14, 4.32, -0.73)